Reaction thermochemistry (computed, isolated molecules, 298.15 K, ±3 kJ/mol)

reaction	type	ΔH (kJ/mol)	ΔG (kJ/mol)	log10 K
CNC(=O)C(N)C(F)(F)F + C (methane) ⇌ CNC(C)=O (N-methylacetamide) + NCC(F)(F)F	exchange of groups with methane	6.1	-7.9	1.4